Conformers (calculated, gas phase, atoms numbered as in the SMILES, hydrogens last, machine-learned potential, ±0.004 eV)

**C1N[C@H]2[C@H]3CCS[C@H]3CNC[C@H]2N1**

conformer	shape	ΔE (eV)
1	differs in other angles	0.000
2	hydrogen bond N2-H···N10 2.17 Å	0.024
3	differs in other angles	0.096
4	differs in other angles	0.117
5	differs in other angles	0.184

**C1N[C@H]2[C@H]3CCS[C@@H]3CNC[C@H]2N1**

conformer	shape	ΔE (eV)
1	differs in other angles	0.000
2	differs in other angles	0.127
3	differs in other angles	0.216
4	differs in other angles	0.282
5	differs in other angles	0.283

**C1N[C@H]2[C@H]3CCS[C@@H]3CNC[C@@H]2N1**

conformer	shape	ΔE (eV)
1	differs in other angles	0.000
2	differs in other angles	0.064
3	differs in other angles	0.095

**C=CC/C=C\c1cccc(NC(C)=O)c1**

conformer	shape	ΔE (eV)
1	C1-C2-C3-C4 11°; C2-C3-C4-C5 -104°; C4-C5-C6-C7 -142°; C9-C10-N11-C12 7°; C10-N11-C12-C13 176°	0.000
2	C1-C2-C3-C4 128°; C2-C3-C4-C5 -113°; C4-C5-C6-C7 -147°; C9-C10-N11-C12 145°; C10-N11-C12-C13 -173°	0.014
3	C1-C2-C3-C4 10°; C2-C3-C4-C5 -105°; C4-C5-C6-C7 39°; C9-C10-N11-C12 -180°; C10-N11-C12-C13 177°	0.020
4	C1-C2-C3-C4 -118°; C2-C3-C4-C5 -109°; C4-C5-C6-C7 41°; C9-C10-N11-C12 179°; C10-N11-C12-C13 178°	0.056
5	C1-C2-C3-C4 -117°; C2-C3-C4-C5 -110°; C4-C5-C6-C7 42°; C9-C10-N11-C12 -1°; C10-N11-C12-C13 180°	0.058

**C1CC[C@H](CCCC2CCC2)[C@H]2CCC[C@H]2CC1**

conformer	shape	ΔE (eV)
1	C3-C4-C5-C6 63°; C4-C5-C6-C7 179°; C5-C6-C7-C8 -179°; C6-C7-C8-C9 66°	0.000
2	C3-C4-C5-C6 60°; C4-C5-C6-C7 65°; C5-C6-C7-C8 173°; C6-C7-C8-C9 -68°	0.028
3	C3-C4-C5-C6 59°; C4-C5-C6-C7 64°; C5-C6-C7-C8 62°; C6-C7-C8-C9 -84°	0.038
4	C3-C4-C5-C6 72°; C4-C5-C6-C7 178°; C5-C6-C7-C8 180°; C6-C7-C8-C9 66°	0.042
5	C3-C4-C5-C6 -64°; C4-C5-C6-C7 176°; C5-C6-C7-C8 -179°; C6-C7-C8-C9 68°	0.048

**C1CC[C@H](CCCC2CCC2)[C@@H]2CCC[C@H]2CC1**

conformer	shape	ΔE (eV)
1	C3-C4-C5-C6 175°; C4-C5-C6-C7 -59°; C5-C6-C7-C8 -61°; C6-C7-C8-C9 -172°	0.000
2	C3-C4-C5-C6 174°; C4-C5-C6-C7 180°; C5-C6-C7-C8 66°; C6-C7-C8-C9 170°	0.003
3	C3-C4-C5-C6 70°; C4-C5-C6-C7 68°; C5-C6-C7-C8 -95°; C6-C7-C8-C9 -64°	0.073
4	C3-C4-C5-C6 62°; C4-C5-C6-C7 61°; C5-C6-C7-C8 173°; C6-C7-C8-C9 171°	0.073
5	C3-C4-C5-C6 60°; C4-C5-C6-C7 62°; C5-C6-C7-C8 173°; C6-C7-C8-C9 -68°	0.075